Enthalpies of isomers, computed (isolated molecules, 298.15 K)

C8H14N2O2 (±0.9 kJ/mol):

isomer: ΔH relative to the lowest isomer listed (kJ/mol)
- CC(=O)[C@@H]1CCC[C@H](C(N)=O)N1: 1
- CC(=O)[C@@H]1CCC[C@@H](C(N)=O)N1: 0

C8H9N3 (±2 kJ/mol):

- C#Cc1cnnc(N(C)C)c1: 336
- C#Cc1cc(N(C)C)ncn1: 230
- c1nnc2c(n1)[C@@H]1CC[C@@H]1C2: 212
- C=C[C@@H]1Cc2nnccc2N1: 198
- c1ncc2c(n1)[C@@H]1NCC[C@H]21: 182
- CN(CC#N)c1cccnc1: 134
- NNc1ccc2[nH]ccc2c1: 122
- NCn1ncc2ccccc21: 75
- C[C@@H](CC#N)c1ccncn1: 60
- CCn1cnc2ccncc21: 33
- C[C@@H](C#N)c1cc(N)ccn1: 32
- Cc1cnc(N)c(C#N)c1C: 0